Bond dissociation enthalpies of Cc1cccc(C(=O)NCBr)c1, computed (isolated molecules, 298.15 K, ±2 kJ/mol):

bond: radicals formed, bond dissociation enthalpy (kJ/mol)
C-H: Cc1c[c]cc(C(=O)NCBr)c1 + [H] (hydrogen atom), 472
C-H: Cc1[c]ccc(C(=O)NCBr)c1 + [H] (hydrogen atom), 472
C-H: Cc1cc[c]c(C(=O)NCBr)c1 + [H] (hydrogen atom), 464
C-H: Cc1[c]c(C(=O)NCBr)ccc1 + [H] (hydrogen atom), 463
N-H: Cc1cccc(C(=O)[N]CBr)c1 + [H] (hydrogen atom), 448
C-C: [CH3] (methyl radical) + O=C(NCBr)c1c[c]ccc1, 434
C-C: Cc1c[c]ccc1 + O=[C]NCBr, 429
C-N: Cc1cccc([C]=O)c1 + [NH]CBr, 401
C-H: Cc1cccc(C(=O)N[CH]Br)c1 + [H] (hydrogen atom), 399
C-N: Cc1cccc(C([NH])=O)c1 + [CH2]Br, 394
C-H: [CH2]c1cccc(C(=O)NCBr)c1 + [H] (hydrogen atom), 376
C-Br: [CH2]NC(=O)c1cccc(C)c1 + [Br] (bromine atom), 268